# Isomers of C4H9ClO2S, calculated (isolated molecules, 298.15 K, machine-learned potential, ±0.008 eV)

| isomer | relative enthalpy (eV) |
| --- | --- |
| C[S@](=O)C[C@H](Cl)CO | 0.000 |
| C[S@](=O)C[C@@H](Cl)CO | 0.028 |